# Conformers, computed (isolated molecules, atoms numbered as in the SMILES, hydrogens last, machine-learned potential, ±0.4 kJ/mol)

## C=CO[C@@H](Br)/C=C/P(C)C

conformer,shape,relative energy (kJ/mol)
1,C1-C2-O3-C4 -7°; C2-O3-C4-Br5 78°; O3-C4-C6-C7 -1°; C6-C7-P8-C9 -132°,0.0
2,C1-C2-O3-C4 -6°; C2-O3-C4-Br5 78°; O3-C4-C6-C7 132°; C6-C7-P8-C9 135°,0.6
3,C1-C2-O3-C4 180°; C2-O3-C4-Br5 72°; O3-C4-C6-C7 -3°; C6-C7-P8-C9 -133°,2.7
4,C1-C2-O3-C4 -165°; C2-O3-C4-Br5 72°; O3-C4-C6-C7 0°; C6-C7-P8-C9 -132°,2.7

## C=CO[C@@H](Br)/C=C\P(C)C

conformer,shape,relative energy (kJ/mol)
1,C1-C2-O3-C4 -5°; C2-O3-C4-Br5 78°; O3-C4-C6-C7 146°; C6-C7-P8-C9 107°,0.0
2,C1-C2-O3-C4 -172°; C2-O3-C4-Br5 72°; O3-C4-C6-C7 146°; C6-C7-P8-C9 104°,3.0
3,C1-C2-O3-C4 -175°; C2-O3-C4-Br5 74°; O3-C4-C6-C7 145°; C6-C7-P8-C9 -152°,3.0
4,C1-C2-O3-C4 -8°; C2-O3-C4-Br5 78°; O3-C4-C6-C7 -10°; C6-C7-P8-C9 -170°,9.3

## NC(=O)c1c(/C(Cl)=N\O)ccnc1NC(=O)c1nccc(C=O)n1

conformer,shape,relative energy (kJ/mol)
1,H25-N1-C2-O3 -14°; N1-C2-C4-C5 53°; C4-C5-C6-Cl7 95°; C6-N8-O9-H27 -176°; N12-C13-N14-C15 -140°,0.0
2,H25-N1-C2-O3 -1°; N1-C2-C4-C5 45°; C4-C5-C6-Cl7 90°; C6-N8-O9-H27 -175°; N12-C13-N14-C15 -30°; hydrogen bond N1-H···O9 2.11 Å; hydrogen bond N14-H···O3 2.01 Å,3.7
3,H25-N1-C2-O3 1°; N1-C2-C4-C5 -44°; C4-C5-C6-Cl7 -90°; C6-N8-O9-H27 175°; N12-C13-N14-C15 29°; hydrogen bond N1-H···O9 2.11 Å; hydrogen bond N14-H···O3 1.99 Å,3.7
4,H25-N1-C2-O3 168°; N1-C2-C4-C5 -43°; C4-C5-C6-Cl7 -90°; C6-N8-O9-H27 175°; N12-C13-N14-C15 18°; hydrogen bond N1-H···O9 2.11 Å; hydrogen bond N14-H···O3 1.98 Å,4.5

## C[C@@H](S)C[C@](C)(/C=N\O)COc1nnsn1

conformer,shape,relative energy (kJ/mol)
1,C1-C2-S3-H21 74°; C1-C2-C4-C5 -180°; C2-C4-C5-C6 -163°; C4-C5-C7-N8 61°; C7-N8-O9-H28 178°,0.0
2,C1-C2-S3-H21 74°; C1-C2-C4-C5 178°; C2-C4-C5-C6 -162°; C4-C5-C7-N8 63°; C7-N8-O9-H28 179°,2.0
3,C1-C2-S3-H21 64°; C1-C2-C4-C5 62°; C2-C4-C5-C6 47°; C4-C5-C7-N8 176°; C7-N8-O9-H28 179°,3.0
4,C1-C2-S3-H21 74°; C1-C2-C4-C5 -180°; C2-C4-C5-C6 -163°; C4-C5-C7-N8 61°; C7-N8-O9-H28 179°,3.7
5,C1-C2-S3-H21 -54°; C1-C2-C4-C5 176°; C2-C4-C5-C6 -163°; C4-C5-C7-N8 -176°; C7-N8-O9-H28 179°,4.6

## C=C[C@H]1C=C[C@H](C#N)C=C1

conformer,shape,relative energy (kJ/mol)
1,C1-C2-C3-C4 118°,0.0
2,C1-C2-C3-C4 -114°,2.7

## NC(=O)N1CCO[C@@H](c2ccccc2)C1

conformer,shape,relative energy (kJ/mol)
1,H16-N1-C2-O3 -146°; N1-C2-N4-C5 172°; O7-C8-C9-C10 26°,0.0
2,H16-N1-C2-O3 14°; N1-C2-N4-C5 -29°; O7-C8-C9-C10 -163°,0.5
3,H16-N1-C2-O3 146°; N1-C2-N4-C5 -9°; O7-C8-C9-C10 -45°,5.5
4,H16-N1-C2-O3 12°; N1-C2-N4-C5 172°; O7-C8-C9-C10 130°,8.2